Computed bonds broken and formed (gas phase, 298.15 K, bond dissociation enthalpies in kJ/mol, machine-learned potential, ±2 kJ/mol)

CCc1cccc(NCCO)c1 + C (methane) → CCO (ethanol) + CCc1cccc(NC)c1; broken C-C in CCc1cccc(NCCO)c1 330, C-H in C (methane) 438; formed C-C in CCO (ethanol) 364, C-H in CCc1cccc(NC)c1 382; ΔH 768 - 746 = 22 kJ/mol

CCc1cccc(NCF)c1 + C (methane) → CCC (propane) + FCNc1ccccc1; broken C-C in CCc1cccc(NCF)c1 428, C-H in C (methane) 438; formed C-C in CCC (propane) 372, C-H in FCNc1ccccc1 471; ΔH 866 - 843 = 23 kJ/mol

CCc1cccc(NCN(C)C)c1 + N (ammonia) → CN(C)N + CCc1cccc(NC)c1; broken N-C in CCc1cccc(NCN(C)C)c1 307, N-H in N (ammonia) 449; formed N-N in CN(C)N 261, C-H in CCc1cccc(NC)c1 382; ΔH 756 - 643 = 113 kJ/mol

CCc1cccc(NCO)c1 + Cl (hydrogen chloride) → CCc1cccc(NC(O)Cl)c1 + [H][H] (hydrogen); broken C-H in CCc1cccc(NCO)c1 393, Cl-H in Cl (hydrogen chloride) 431; formed C-Cl in CCc1cccc(NC(O)Cl)c1 346, H-H in [H][H] (hydrogen) 435; ΔH 824 - 781 = 43 kJ/mol

CCc1cccc(NC[N+](=O)[O-])c1 + BrBr (bromine) → Br (hydrogen bromide) + CC(Br)c1cccc(NC[N+](=O)[O-])c1; broken H-C in CCc1cccc(NC[N+](=O)[O-])c1 365, Br-Br in BrBr (bromine) 192; formed H-Br in Br (hydrogen bromide) 365, C-Br in CC(Br)c1cccc(NC[N+](=O)[O-])c1 245; ΔH 557 - 610 = -53 kJ/mol